**Proton affinities (calculated, gas phase, 298.15 K, from a machine-learned potential, ±2 kJ/mol)**

CSc1cc(CN)n[nH]1

| ion formed | atom | proton affinity (kJ/mol) |
| --- | --- | --- |
| CSc1cc(CN)[nH+][nH]1 | N | 951.2 |
| CSc1cc(C[NH3+])n[nH]1 | N | 947.7 |
| C[SH+]c1cc(CN)n[nH]1 | S | 809.5 |

NC(=O)C1CCN(Br)C(=O)C1

| ion formed | atom | proton affinity (kJ/mol) |
| --- | --- | --- |
| NC(=O)C1CCN(Br)C(=[OH+])C1 | O | 915.4 |
| NC(=[OH+])C1CCN(Br)C(=O)C1 | O | 877.8 |

COC1CCCCC1C(F)(F)F

| ion formed | atom | proton affinity (kJ/mol) |
| --- | --- | --- |
| C[OH+]C1CCCCC1C(F)(F)F | O | 830.9 |

NC(=O)c1cccc(OCCc2ccccc2)c1

| ion formed | atom | proton affinity (kJ/mol) |
| --- | --- | --- |
| NC(=[OH+])c1cccc(OCCc2ccccc2)c1 | O | 926.0 |
| NC(=O)c1cccc([OH+]CCc2ccccc2)c1 | O | 827.0 |

C#Cc1cscn1

| ion formed | atom | proton affinity (kJ/mol) |
| --- | --- | --- |
| C#Cc1csc[nH+]1 | N | 899.2 |

CC(C)c1cc2ccc(C(N)=O)cc2o1

| ion formed | atom | proton affinity (kJ/mol) |
| --- | --- | --- |
| CC(C)c1cc2ccc(C(N)=[OH+])cc2o1 | O | 915.2 |